Bonds broken and formed (computed, isolated molecules, 298.15 K, bond dissociation enthalpies in kJ/mol, machine-learned potential, ±2 kJ/mol)

COCC(=O)NCCN + C → CC(=O)NCCN + COC
Broken: C-C in COCC(=O)NCCN 352, C-H in C 438
Formed: C-C in CC(=O)NCCN 368, C-H in COC 402
ΔH = 790 - 770 = 20 kJ/mol

NC1CC(F)CO1 + Cl → NCl + FC1CCOC1
Broken: N-C in NC1CC(F)CO1 372, Cl-H in Cl 431
Formed: N-Cl in NCl 256, C-H in FC1CCOC1 396
ΔH = 803 - 652 = 151 kJ/mol

CC(=O)OC(=O)C=O + Br → CC(=O)OC(=O)C(=O)Br + [H][H]
Broken: C-H in CC(=O)OC(=O)C=O 374, Br-H in Br 365
Formed: C-Br in CC(=O)OC(=O)C(=O)Br 269, H-H in [H][H] 435
ΔH = 739 - 704 = 35 kJ/mol